Electron affinities of radicals, calculated (isolated molecules, 298.15 K, ±1.8 kJ/mol)

radical	anion	electron affinity (kJ/mol)
C=CC=NC([NH])=O	C=CC=NC([NH-])=O	290